# Calculated geometry (isolated molecules, Å, at the energy minimum)

42
C14H25NS2
C 0.3835 -1.0060 0.9978
H -2.9798 -0.1454 1.0743
C -0.6979 2.5054 -0.8559
H 0.5291 4.2379 -0.7325
H -1.5813 0.8786 1.2935
H 2.2445 3.7446 -2.2110
H 1.7766 0.2655 0.2940
C 1.5393 2.9189 -2.1002
H -1.3845 3.1227 -1.4422
C -0.8543 -2.8111 3.1086
C 2.3340 1.6205 -2.0139
H 1.2417 2.8292 0.0141
H 1.6167 -4.6363 1.0840
C -1.1478 -1.2178 1.0356
C 1.1594 -3.7582 1.5378
H -2.9253 1.1249 -0.8738
C -0.8422 1.0690 -1.3863
H -1.6536 -0.8419 3.0898
S -0.4782 -4.2593 2.0935
C -1.9675 0.0426 0.7071
H -2.3560 -0.4662 -1.3398
H 0.7683 -0.8678 2.0103
C -1.6304 -1.7017 2.4109
H 2.1736 -0.5154 -2.0720
H 1.0853 0.3185 -3.1628
H -1.0081 1.1198 -2.4677
C 0.6810 3.1644 -0.8610
H -1.4341 -3.1740 3.9566
N 0.7740 0.1487 0.2286
H -0.0217 -0.8729 -1.4161
H -2.6650 -2.0281 2.2911
H -1.0688 2.5419 0.1697
C -2.0889 0.4285 -0.7693
H 0.9191 2.9194 -3.0021
H -1.3932 -1.9897 0.3026
H 1.7465 -3.4848 2.4143
H 0.0942 -2.4514 3.5098
C 0.3486 0.1327 -1.1812
S 1.2781 -2.4730 0.2795
H 2.8811 1.6159 -1.0655
C 1.5075 0.3479 -2.1545
H 3.0962 1.6039 -2.7957
SMILES: C1CC[C@@H]2CC[C@@H]3CCSCS[C@H]3N[C@@H]2CC1